**Conformers, computed (gas phase, atoms numbered as in the SMILES, hydrogens last, ±0.4 kJ/mol)**

O=C(O)C[C@@H]1CCOC1=O:

conformer: shape | energy above the lowest (kJ/mol)
- 1: O1-C2-O3-H11 -1°; O1-C2-C4-C5 -6°; C2-C4-C5-C6 -71° | 0.00
- 2: O1-C2-O3-H11 1°; O1-C2-C4-C5 -1°; C2-C4-C5-C6 61° | 3.29
- 3: O1-C2-O3-H11 -1°; O1-C2-C4-C5 32°; C2-C4-C5-C6 -169° | 6.16
- 4: O1-C2-O3-H11 1°; O1-C2-C4-C5 120°; C2-C4-C5-C6 -64° | 6.29

FC(F)(F)c1ccc(CBS)cc1:

- 1: F1-C2-C5-C6 28°; C7-C8-C9-B10 90°; C8-C9-B10-S11 112°; C9-B10-S11-H19 -177° | 0.00
- 2: F1-C2-C5-C6 -139°; C7-C8-C9-B10 83°; C8-C9-B10-S11 -111°; C9-B10-S11-H19 177° | 0.03
- 3: F1-C2-C5-C6 149°; C7-C8-C9-B10 86°; C8-C9-B10-S11 110°; C9-B10-S11-H19 3° | 0.90
- 4: F1-C2-C5-C6 -150°; C7-C8-C9-B10 -83°; C8-C9-B10-S11 118°; C9-B10-S11-H19 2° | 1.06